Conformers, computed (isolated molecules, atoms numbered as in the SMILES, hydrogens last, ±0.4 kJ/mol)

C=CCC[C@](N)(O)c1ccccc1:

{"conformer": "1", "shape": "C1-C2-C3-C4 119°; C2-C3-C4-C5 179°; C3-C4-C5-N6 178°; C4-C5-N6-H21 -64°; C4-C5-O7-H23 -179°", "relative_energy_kj_per_mol": 0.00}
{"conformer": "2", "shape": "C1-C2-C3-C4 -116°; C2-C3-C4-C5 -174°; C3-C4-C5-N6 176°; C4-C5-N6-H21 163°; C4-C5-O7-H23 81°", "relative_energy_kj_per_mol": 3.66}
{"conformer": "3", "shape": "C1-C2-C3-C4 -117°; C2-C3-C4-C5 179°; C3-C4-C5-N6 -61°; C4-C5-N6-H21 -55°; C4-C5-O7-H23 50°", "relative_energy_kj_per_mol": 3.99}
{"conformer": "4", "shape": "C1-C2-C3-C4 1°; C2-C3-C4-C5 -177°; C3-C4-C5-N6 176°; C4-C5-N6-H21 164°; C4-C5-O7-H23 78°", "relative_energy_kj_per_mol": 4.65}
{"conformer": "5", "shape": "C1-C2-C3-C4 -126°; C2-C3-C4-C5 67°; C3-C4-C5-N6 -72°; C4-C5-N6-H21 -56°; C4-C5-O7-H23 173°", "relative_energy_kj_per_mol": 6.02}

C=CCC[C@](N)(O)c1ccncc1:

{"conformer": "1", "shape": "C1-C2-C3-C4 -122°; C2-C3-C4-C5 64°; C3-C4-C5-N6 55°; C4-C5-N6-H21 -64°; C4-C5-O7-H23 57°", "relative_energy_kj_per_mol": 0.00}
{"conformer": "2", "shape": "C1-C2-C3-C4 -118°; C2-C3-C4-C5 -176°; C3-C4-C5-N6 179°; C4-C5-N6-H21 177°; C4-C5-O7-H23 179°", "relative_energy_kj_per_mol": 0.72}
{"conformer": "3", "shape": "C1-C2-C3-C4 117°; C2-C3-C4-C5 -179°; C3-C4-C5-N6 178°; C4-C5-N6-H21 177°; C4-C5-O7-H23 178°", "relative_energy_kj_per_mol": 0.91}
{"conformer": "4", "shape": "C1-C2-C3-C4 -128°; C2-C3-C4-C5 71°; C3-C4-C5-N6 -70°; C4-C5-N6-H21 170°; C4-C5-O7-H23 77°", "relative_energy_kj_per_mol": 4.29}
{"conformer": "5", "shape": "C1-C2-C3-C4 2°; C2-C3-C4-C5 178°; C3-C4-C5-N6 -60°; C4-C5-N6-H21 -172°; C4-C5-O7-H23 50°", "relative_energy_kj_per_mol": 4.74}

CC#C[C@](N)(O)CC#N:

{"conformer": "1", "shape": "C3-C4-N5-H13 -53°; C3-C4-O6-H15 -50°; C3-C4-C7-C8 64°", "relative_energy_kj_per_mol": 0.00}
{"conformer": "2", "shape": "C3-C4-N5-H13 -172°; C3-C4-O6-H15 53°; C3-C4-C7-C8 -176°", "relative_energy_kj_per_mol": 2.15}
{"conformer": "3", "shape": "C3-C4-N5-H13 70°; C3-C4-O6-H15 159°; C3-C4-C7-C8 -64°", "relative_energy_kj_per_mol": 3.11}
{"conformer": "4", "shape": "C3-C4-N5-H13 -60°; C3-C4-O6-H15 179°; C3-C4-C7-C8 179°", "relative_energy_kj_per_mol": 4.24}
{"conformer": "5", "shape": "C3-C4-N5-H13 -55°; C3-C4-O6-H15 171°; C3-C4-C7-C8 174°", "relative_energy_kj_per_mol": 6.39}

CC#C[C@](N)(O)CCCO:

{"conformer": "1", "shape": "C3-C4-N5-H14 -58°; C3-C4-O6-H16 -59°; C3-C4-C7-C8 82°; C4-C7-C8-C9 -58°; C7-C8-C9-O10 74°; hydrogen bond O6-H···O10 2.02 Å", "relative_energy_kj_per_mol": 0.00}
{"conformer": "2", "shape": "C3-C4-N5-H14 -54°; C3-C4-O6-H16 43°; C3-C4-C7-C8 45°; C4-C7-C8-C9 55°; C7-C8-C9-O10 52°; hydrogen bond O10-H···O6 2.06 Å", "relative_energy_kj_per_mol": 1.92}
{"conformer": "3", "shape": "C3-C4-N5-H14 169°; C3-C4-O6-H16 65°; C3-C4-C7-C8 -165°; C4-C7-C8-C9 -64°; C7-C8-C9-O10 74°; hydrogen bond O10-H···O6 1.89 Å", "relative_energy_kj_per_mol": 2.38}
{"conformer": "4", "shape": "C3-C4-N5-H14 44°; C3-C4-O6-H16 71°; C3-C4-C7-C8 62°; C4-C7-C8-C9 -177°; C7-C8-C9-O10 61°", "relative_energy_kj_per_mol": 9.10}
{"conformer": "5", "shape": "C3-C4-N5-H14 -69°; C3-C4-O6-H16 -60°; C3-C4-C7-C8 52°; C4-C7-C8-C9 72°; C7-C8-C9-O10 -78°; hydrogen bond O6-H···O10 1.82 Å", "relative_energy_kj_per_mol": 10.26}

CC#C[C@](N)(O)COC(F)(F)F:

{"conformer": "1", "shape": "C3-C4-N5-H16 178°; C3-C4-O6-H18 -171°; C3-C4-C7-O8 177°; C4-C7-O8-C9 177°; C7-O8-C9-F10 178°", "relative_energy_kj_per_mol": 0.00}
{"conformer": "2", "shape": "C3-C4-N5-H16 169°; C3-C4-O6-H18 68°; C3-C4-C7-O8 -65°; C4-C7-O8-C9 174°; C7-O8-C9-F10 179°", "relative_energy_kj_per_mol": 0.67}
{"conformer": "3", "shape": "C3-C4-N5-H16 47°; C3-C4-O6-H18 69°; C3-C4-C7-O8 -65°; C4-C7-O8-C9 174°; C7-O8-C9-F10 59°", "relative_energy_kj_per_mol": 0.74}
{"conformer": "4", "shape": "C3-C4-N5-H16 40°; C3-C4-O6-H18 79°; C3-C4-C7-O8 -171°; C4-C7-O8-C9 -175°; C7-O8-C9-F10 62°", "relative_energy_kj_per_mol": 1.26}
{"conformer": "5", "shape": "C3-C4-N5-H16 65°; C3-C4-O6-H18 -19°; C3-C4-C7-O8 -65°; C4-C7-O8-C9 -179°; C7-O8-C9-F10 -60°", "relative_energy_kj_per_mol": 6.99}

CC#C[C@](N)(O)CS:

{"conformer": "1", "shape": "C3-C4-N5-H12 -169°; C3-C4-O6-H14 -70°; C3-C4-C7-S8 67°; C4-C7-S8-H17 -66°", "relative_energy_kj_per_mol": 0.00}
{"conformer": "2", "shape": "C3-C4-N5-H12 39°; C3-C4-O6-H14 78°; C3-C4-C7-S8 -176°; C4-C7-S8-H17 -61°", "relative_energy_kj_per_mol": 1.71}
{"conformer": "3", "shape": "C3-C4-N5-H12 -44°; C3-C4-O6-H14 159°; C3-C4-C7-S8 -64°; C4-C7-S8-H17 62°", "relative_energy_kj_per_mol": 3.78}
{"conformer": "4", "shape": "C3-C4-N5-H12 -172°; C3-C4-O6-H14 -168°; C3-C4-C7-S8 177°; C4-C7-S8-H17 78°", "relative_energy_kj_per_mol": 5.60}
{"conformer": "5", "shape": "C3-C4-N5-H12 -72°; C3-C4-O6-H14 -68°; C3-C4-C7-S8 65°; C4-C7-S8-H17 -66°", "relative_energy_kj_per_mol": 9.18}